Bonds broken and formed (computed, gas phase, 298.15 K, bond dissociation enthalpies in kJ/mol, ±2 kJ/mol)

C#CCC=CCCN + hydrogen peroxide (OO) → NCO + C#CCC=CCO: ΔH -223 kJ/mol
  broken: C-C in C#CCC=CCCN 287, O-O in hydrogen peroxide (OO) 210
  formed: C-O in NCO 387, C-O in C#CCC=CCO 333

C#CCC=CO[N+](=O)[O-] + chloromethane (CCl) → methane (C) + C#CC(Cl)C=CO[N+](=O)[O-]: ΔH -3 kJ/mol
  broken: H-C in C#CCC=CO[N+](=O)[O-] 328, C-Cl in chloromethane (CCl) 350
  formed: H-C in methane (C) 438, C-Cl in C#CC(Cl)C=CO[N+](=O)[O-] 243

C=C(C)C=CCS + ammonia (N) → NCS + isoprene (C=CC(=C)C): ΔH 45 kJ/mol
  broken: C-C in C=C(C)C=CCS 400, N-H in ammonia (N) 449
  formed: C-N in NCS 339, C-H in isoprene (C=CC(=C)C) 465

C=C(C)CC=CC(F)F + methane (C) → ethane (CC) + C=CCC=CC(F)F: ΔH 26 kJ/mol
  broken: C-C in C=C(C)CC=CC(F)F 419, C-H in methane (C) 438
  formed: C-C in ethane (CC) 377, C-H in C=CCC=CC(F)F 454